## Enthalpies of isomers, calculated (gas phase, 298.15 K, machine-learned potential, ±0.3 kcal/mol)

### C13H19N7O3S

{"isomer": "OCN(c1cc[nH]n1)c1nnsc1[C@@H](O)[C@@H]1[C@@H]2N[C@@H]2CC[C@H]1NO", "enthalpy_above_the_lowest_of_these_kcal_per_mol": 0.0}
{"isomer": "OCN(c1cc[nH]n1)c1nnsc1[C@@H](O)[C@@H]1[C@@H]2N[C@@H]2CC[C@@H]1NO", "enthalpy_above_the_lowest_of_these_kcal_per_mol": 2.5}
{"isomer": "OCN(c1cc[nH]n1)c1nnsc1[C@@H](O)[C@@H]1[C@H]2N[C@H]2CC[C@@H]1NO", "enthalpy_above_the_lowest_of_these_kcal_per_mol": 3.5}

### C14H18ClN3

{"isomer": "C#C[C@@H]1CC[C@@](C#N)(/N=N/[C@H]2CCC[C@H](Cl)C2)C1", "enthalpy_above_the_lowest_of_these_kcal_per_mol": 0.0}
{"isomer": "C#C[C@@H]1CC[C@@](C#N)(/N=N/[C@@H]2CCC[C@H](Cl)C2)C1", "enthalpy_above_the_lowest_of_these_kcal_per_mol": 0.2}